Conformers (computed, isolated molecules, atoms numbered as in the SMILES, hydrogens last, from a machine-learned potential, ±0.4 kJ/mol)

**NC[C@@H]1CC[C@H](Br)CC1**

{"conformer": "1", "shape": "H10-N1-C2-C3 -73°; N1-C2-C3-C4 -174°; C2 on C3 equatorial; Br7 on C6 axial", "relative_energy_kj_per_mol": 0.0}
{"conformer": "2", "shape": "H10-N1-C2-C3 55°; N1-C2-C3-C4 -175°; C2 on C3 equatorial; Br7 on C6 axial", "relative_energy_kj_per_mol": 0.7}
{"conformer": "3", "shape": "H10-N1-C2-C3 59°; N1-C2-C3-C4 62°; C2 on C3 equatorial; Br7 on C6 axial", "relative_energy_kj_per_mol": 2.1}
{"conformer": "4", "shape": "H10-N1-C2-C3 69°; N1-C2-C3-C4 -171°", "relative_energy_kj_per_mol": 23.2}
{"conformer": "5", "shape": "H10-N1-C2-C3 69°; N1-C2-C3-C4 -58°", "relative_energy_kj_per_mol": 25.1}

**NC[C@@H]1CC[C@@H](Br)CC1**

{"conformer": "1", "shape": "H10-N1-C2-C3 -173°; N1-C2-C3-C4 -174°; C2 on C3 equatorial; Br7 on C6 equatorial", "relative_energy_kj_per_mol": 0.0}
{"conformer": "2", "shape": "H10-N1-C2-C3 56°; N1-C2-C3-C4 -175°; C2 on C3 equatorial; Br7 on C6 equatorial", "relative_energy_kj_per_mol": 1.0}
{"conformer": "3", "shape": "H10-N1-C2-C3 77°; N1-C2-C3-C4 63°; C2 on C3 equatorial; Br7 on C6 equatorial", "relative_energy_kj_per_mol": 2.0}
{"conformer": "4", "shape": "H10-N1-C2-C3 60°; N1-C2-C3-C4 63°; C2 on C3 equatorial; Br7 on C6 equatorial", "relative_energy_kj_per_mol": 3.6}
{"conformer": "5", "shape": "H10-N1-C2-C3 175°; N1-C2-C3-C4 -65°", "relative_energy_kj_per_mol": 25.1}